Conformers of CCO[C@H](O)[C@H](CCCc1conn1)n1cnnn1, calculated (isolated molecules, atoms numbered as in the SMILES, hydrogens last, machine-learned potential, ±0.1 kcal/mol)

| conformer | shape | ΔE (kcal/mol) |
| --- | --- | --- |
| 1 | C1-C2-O3-C4 -179°; C2-O3-C4-O5 -65°; O3-C4-O5-H26 -71°; O3-C4-C6-C7 177°; C4-C6-C7-C8 56°; hydrogen bond O5-H···N19 2.12 Å | 0.00 |
| 2 | C1-C2-O3-C4 -82°; C2-O3-C4-O5 -65°; O3-C4-O5-H26 -71°; O3-C4-C6-C7 180°; C4-C6-C7-C8 -178°; hydrogen bond O5-H···N19 2.13 Å | 0.61 |
| 3 | C1-C2-O3-C4 -73°; C2-O3-C4-O5 -60°; O3-C4-O5-H26 -70°; O3-C4-C6-C7 177°; C4-C6-C7-C8 58°; hydrogen bond O5-H···N19 2.08 Å | 0.98 |
| 4 | C1-C2-O3-C4 -174°; C2-O3-C4-O5 -69°; O3-C4-O5-H26 178°; O3-C4-C6-C7 58°; C4-C6-C7-C8 172° | 1.53 |
| 5 | C1-C2-O3-C4 -80°; C2-O3-C4-O5 -70°; O3-C4-O5-H26 143°; O3-C4-C6-C7 -64°; C4-C6-C7-C8 177° | 2.16 |